**Calculated geometry and vibrations (isolated molecules, Å, at the energy minimum)**

CC(=O)CC[C@H](N)c1nnns1, C6H10N4OS:

22
CC(=O)CC[C@H](N)c1nnns1 C6H10N4OS
H 0.02 0.27 1.56
H 0.30 -2.05 0.80
C -0.23 -1.33 0.17
H 1.04 -1.61 -1.54
N -3.24 2.04 -0.84
H 3.74 0.92 -0.78
C -1.60 0.74 0.32
C -0.81 -0.26 1.10
H -1.92 -0.27 2.82
S -3.29 0.69 0.15
H 0.24 -0.06 -1.53
H -1.26 -1.71 2.46
N -2.04 2.46 -0.99
O 2.31 -0.39 0.85
C 0.72 -0.79 -0.88
C 2.78 0.69 -1.22
H 2.90 0.21 -2.19
C 1.98 -0.18 -0.30
N -1.08 1.75 -0.34
H 2.22 1.62 -1.38
N -1.71 -0.90 2.06
H -1.07 -1.86 -0.30

Frequencies (harmonic, cm-1): 15, 48, 52, 121, 128, 143, 176, 250, 268, 289, 323, 393, 425, 469, 507, 584, 604, 626, 659, 689, 742, 778, 804, 896, 921, 947, 970, 999, 1035, 1066, 1085, 1119, 1166, 1212, 1218, 1256, 1279, 1302, 1350, 1372, 1391, 1392, 1414, 1461, 1475, 1476, 1486, 1501, 1664, 1772, 3038, 3043, 3047, 3054, 3092, 3103, 3115, 3165, 3502, 3587
Zero-point energy: 107.3 kcal/mol
Entropy at 298.15 K (vibrations below 60 cm^-1 counted as 60): 463.2 J/(mol K)
Rotational constants (GHz): 1.406, 0.546, 0.435

CC(=O)CC[C@H]1C[C@@H](Sc2ccncn2)CO1, C12H16N2O2S:

33
CC(=O)CC[C@H]1C[C@@H](Sc2ccncn2)CO1 C12H16N2O2S
H 1.54 -2.98 3.25
C -1.98 3.41 -1.94
H -2.66 4.72 -3.50
H -1.15 -3.81 0.90
C -0.29 -3.15 1.04
H -0.19 0.21 1.93
H 0.25 -2.89 4.48
S -0.99 1.75 -0.04
H 1.37 1.90 0.00
H 1.81 -2.01 -0.37
H 1.26 3.51 -3.81
H -1.11 -1.33 0.24
H -2.91 3.38 -1.40
H 1.99 0.14 -1.33
C 0.32 3.48 -3.28
N -0.68 4.19 -3.79
C -1.83 4.14 -3.10
C -0.39 -2.62 2.46
C -0.31 -2.03 0.00
C 0.51 -3.25 3.49
O 1.44 -0.86 1.24
C 0.68 1.07 0.10
H -0.51 -2.44 -0.99
C 1.03 -1.31 -0.05
C 1.01 -0.05 -0.90
H 0.43 -4.33 3.44
H 0.29 -0.10 -1.72
N 0.30 2.73 -2.17
O -1.19 -1.76 2.74
C -0.85 2.70 -1.50
H 1.40 0.95 2.18
C 0.79 0.38 1.48
H 0.61 -3.76 0.93

Frequencies (harmonic, cm-1): 20, 34, 44, 58, 65, 91, 125, 159, 170, 197, 211, 266, 271, 290, 342, 372, 381, 392, 466, 484, 498, 514, 603, 621, 676, 735, 752, 754, 763, 774, 824, 838, 864, 907, 957, 971, 980, 986, 997, 1002, 1017, 1029, 1047, 1067, 1092, 1095, 1102, 1120, 1164, 1176, 1200, 1213, 1223, 1238, 1240, 1268, 1272, 1286, 1316, 1329, 1331, 1361, 1376, 1400, 1407, 1413, 1416, 1471, 1475, 1483, 1486, 1487, 1489, 1531, 1577, 1615, 1770, 3029, 3035, 3041, 3046, 3062, 3079, 3083, 3098, 3113, 3115, 3127, 3134, 3161, 3181, 3188, 3209
Zero-point energy: 169.7 kcal/mol
Entropy at 298.15 K (vibrations below 60 cm^-1 counted as 60): 545.5 J/(mol K)
Rotational constants (GHz): 1.249, 0.191, 0.184

CC(=O)CCCOc1cnccn1, C9H12N2O2:

25
CC(=O)CCCOc1cnccn1 C9H12N2O2
H -1.01 -1.73 -2.36
C 0.47 0.62 2.30
C -0.95 -1.62 2.34
H 0.96 -2.77 -1.29
H -1.51 -2.54 2.32
C 0.57 1.26 -1.64
H 0.52 -1.11 -2.97
O -0.25 -2.05 0.15
O 1.68 0.99 -2.04
C -0.14 -1.12 -2.11
C -0.25 0.25 3.41
C 0.61 -1.79 -0.98
N 0.49 -0.11 1.17
C -0.59 0.30 -1.79
H -0.12 2.43 -0.00
H -0.26 0.86 4.30
H 1.15 3.21 -0.98
C 0.26 2.59 -1.01
H -1.20 0.34 -0.89
H 1.05 1.54 2.29
H -1.21 0.68 -2.60
H -0.53 3.09 -1.58
H 1.46 -1.19 -0.65
N -0.98 -0.89 3.43
C -0.20 -1.23 1.20

Frequencies (harmonic, cm-1): 40, 50, 63, 90, 114, 134, 197, 220, 265, 329, 379, 418, 432, 472, 509, 544, 608, 609, 648, 752, 768, 804, 834, 854, 906, 923, 940, 968, 978, 1009, 1022, 1057, 1079, 1102, 1132, 1185, 1198, 1217, 1227, 1263, 1318, 1321, 1353, 1380, 1398, 1411, 1414, 1451, 1463, 1472, 1475, 1487, 1497, 1514, 1588, 1630, 1775, 3032, 3044, 3056, 3084, 3088, 3107, 3116, 3156, 3161, 3180, 3191, 3208
Zero-point energy: 128.3 kcal/mol
Entropy at 298.15 K (vibrations below 60 cm^-1 counted as 60): 465.3 J/(mol K)
Rotational constants (GHz): 1.315, 0.590, 0.455

CC(=O)CCO[C@]12NCCCS[C@H]1CCS2, C11H19NO2S2:

35
CC(=O)CCO[C@]12NCCCS[C@H]1CCS2 C11H19NO2S2
C -1.73 0.87 3.50
C -1.71 1.47 0.01
C 1.86 0.01 1.23
H 1.51 -2.34 -3.76
H -1.13 -0.93 -1.62
H -0.03 -0.37 -3.86
C 0.45 -0.69 -2.94
H 0.43 -1.56 0.76
H 3.42 0.84 -0.04
H -1.11 2.37 -0.14
H -1.36 -0.05 3.06
N -0.38 -0.28 -1.81
S 1.29 1.58 -0.86
H -3.22 0.76 1.35
H 1.60 -3.79 -1.86
C 1.12 -2.82 -1.70
H -1.09 1.18 4.32
H 0.25 -3.01 -1.07
C 2.49 1.15 0.43
H 1.39 -0.15 -2.85
S 2.28 -1.83 -0.72
C 1.09 -0.86 0.24
O -1.15 2.97 2.54
C -2.61 1.65 1.21
H -2.74 0.67 3.87
C 0.72 -2.19 -3.03
H -3.27 2.50 1.04
H 1.16 0.41 1.96
C -1.77 1.94 2.44
H -0.16 -2.71 -3.40
O -0.84 0.38 0.33
H 2.63 -0.57 1.76
H 2.68 2.02 1.06
H -2.28 1.26 -0.89
C 0.22 0.12 -0.57

Frequencies (harmonic, cm-1): 16, 30, 44, 84, 108, 117, 148, 160, 172, 213, 226, 247, 258, 288, 299, 338, 368, 381, 395, 408, 495, 512, 525, 582, 594, 618, 657, 693, 707, 715, 752, 779, 796, 857, 868, 890, 932, 948, 951, 979, 982, 1016, 1036, 1047, 1068, 1073, 1094, 1104, 1119, 1128, 1150, 1188, 1204, 1210, 1211, 1250, 1252, 1258, 1261, 1292, 1309, 1319, 1323, 1352, 1368, 1376, 1394, 1400, 1401, 1467, 1470, 1480, 1482, 1484, 1485, 1493, 1499, 1506, 1528, 1777, 3019, 3038, 3043, 3048, 3050, 3056, 3059, 3064, 3072, 3072, 3102, 3108, 3109, 3113, 3118, 3122, 3134, 3160, 3533
Zero-point energy: 185.9 kcal/mol
Entropy at 298.15 K (vibrations below 60 cm^-1 counted as 60): 543.5 J/(mol K)
Rotational constants (GHz): 0.762, 0.288, 0.270

CC(=O)CCO[C@H]1C[C@H](S(C)(=O)=O)[C@H](/C=N\O)S1, C10H17NO5S2:

35
CC(=O)CCO[C@H]1C[C@H](S(C)(=O)=O)[C@H](/C=N\O)S1 C10H17NO5S2
H -0.88 0.24 -1.76
H -2.46 1.77 -3.45
H -0.43 -2.00 1.68
C -0.45 1.15 -1.34
O 0.40 -1.36 -0.10
C 1.38 -3.96 2.45
H -1.86 3.35 -4.01
C -1.94 2.68 -3.16
C 0.22 -2.36 0.89
H 3.11 -5.17 2.16
S -0.78 0.66 1.26
H 2.09 -2.03 1.95
H -0.29 -3.18 0.40
H 2.41 -5.27 3.79
O 0.38 3.46 -2.26
H -0.21 3.49 0.39
C 0.66 -0.08 0.40
H 1.42 1.75 -0.44
H -3.98 4.12 0.16
C 2.64 -4.60 2.97
O 0.29 1.52 -3.80
H -2.38 1.42 -0.38
O 0.28 -4.32 2.82
O -3.39 3.39 -0.03
H 2.20 -3.18 0.64
C 1.55 -2.84 1.45
C 0.93 0.83 -0.78
N -2.13 3.94 0.29
H 3.36 -3.84 3.28
S -0.28 2.27 -2.73
C -1.19 3.10 0.16
C -1.33 1.65 -0.19
H 1.49 -0.09 1.12
H -2.43 3.17 -2.32
H 1.56 0.33 -1.51

Frequencies (harmonic, cm-1): 18, 30, 31, 53, 55, 68, 80, 94, 109, 139, 166, 183, 190, 210, 217, 241, 248, 295, 318, 338, 359, 394, 419, 441, 459, 477, 507, 527, 531, 582, 609, 624, 663, 706, 752, 776, 785, 838, 862, 883, 901, 912, 942, 945, 962, 977, 986, 1011, 1030, 1087, 1091, 1112, 1131, 1147, 1179, 1181, 1194, 1228, 1239, 1263, 1266, 1306, 1323, 1325, 1339, 1343, 1359, 1362, 1374, 1377, 1399, 1404, 1422, 1462, 1465, 1467, 1476, 1487, 1488, 1512, 1700, 1772, 3034, 3045, 3054, 3057, 3058, 3076, 3078, 3088, 3116, 3132, 3140, 3148, 3164, 3165, 3174, 3204, 3846
Zero-point energy: 174.1 kcal/mol
Entropy at 298.15 K (vibrations below 60 cm^-1 counted as 60): 620.0 J/(mol K)
Rotational constants (GHz): 0.671, 0.156, 0.137

CC(=O)CCO[C@H]1C[C@H](S(C)(=O)=O)[C@@H](/C=N/O)S1, C10H17NO5S2:

35
CC(=O)CCO[C@H]1C[C@H](S(C)(=O)=O)[C@@H](/C=N/O)S1 C10H17NO5S2
N 3.44 -0.55 0.15
H 1.56 -1.18 0.68
H -3.13 -0.85 -2.27
H 2.83 3.22 2.31
C -1.26 -2.36 1.08
O 0.23 3.59 1.35
H -4.11 -2.52 -0.89
H 1.92 1.71 2.59
C -3.34 -1.92 -0.41
H -1.38 2.35 -0.54
H 2.29 1.13 -1.25
C -0.54 1.85 -1.03
C 1.52 0.52 -0.77
C 2.17 -0.50 0.11
S 1.27 2.90 0.66
H -0.87 -3.10 1.77
H -1.49 0.77 -2.67
H -1.39 -1.40 1.57
O -1.85 -0.10 -0.84
H -1.75 -1.88 -1.88
H 4.82 -1.53 0.94
H 3.23 1.77 1.35
O -3.02 -3.93 0.81
C 2.44 2.32 1.85
S 0.55 -0.33 -2.08
C 0.52 1.42 -0.03
O 1.99 3.55 -0.40
C -2.50 -1.21 -1.45
H -0.10 2.53 -1.76
H -0.56 -2.20 0.26
H 0.06 0.89 0.80
C -2.57 -2.84 0.52
C -0.99 0.58 -1.72
O 3.86 -1.56 1.02
H -3.84 -1.16 0.20

Frequencies (harmonic, cm-1): 22, 31, 38, 42, 54, 69, 75, 126, 156, 169, 177, 192, 214, 222, 236, 247, 252, 276, 286, 344, 357, 393, 405, 423, 430, 463, 466, 508, 522, 538, 596, 604, 611, 718, 760, 771, 783, 824, 858, 902, 944, 959, 968, 976, 982, 987, 990, 1043, 1051, 1084, 1102, 1120, 1138, 1150, 1177, 1200, 1212, 1226, 1248, 1252, 1259, 1283, 1298, 1302, 1352, 1353, 1357, 1362, 1368, 1380, 1402, 1434, 1447, 1455, 1460, 1464, 1467, 1483, 1486, 1526, 1695, 1770, 2998, 3036, 3040, 3044, 3052, 3060, 3071, 3079, 3097, 3112, 3121, 3123, 3143, 3162, 3164, 3180, 3836
Zero-point energy: 174.0 kcal/mol
Entropy at 298.15 K (vibrations below 60 cm^-1 counted as 60): 612.7 J/(mol K)
Rotational constants (GHz): 0.456, 0.216, 0.186